## Calculated heats of reaction (gas phase, 298.15 K, ±0.8 kcal/mol)

reaction,type,heat of reaction (kcal/mol)
O=C1OCC(OC(F)(F)F)C1CCl ⇌ C=C1C(=O)OCC1OC(F)(F)F + hydrogen chloride (Cl),loss of hydrogen chloride,14.9
O=C1OCC(OC(F)(F)F)C1CCl + methane (C) ⇌ CC1C(=O)OCC1OC(F)(F)F + chloromethane (CCl),exchange of groups with methane,3.1
O=C1OCC(OC(F)(F)F)C1CCl + chlorine (ClCl) ⇌ O=C1OCC(OC(F)(F)F)C1C(Cl)Cl + hydrogen chloride (Cl),chlorination of a saturated carbon,-25.3
O=C1OCC(OC(F)(F)F)C1CCl + chlorine (ClCl) ⇌ O=C1OCC(Cl)(OC(F)(F)F)C1CCl + hydrogen chloride (Cl),chlorination of a saturated carbon,-23.5